Conformers, computed (gas phase, atoms numbered as in the SMILES, hydrogens last, ±0.1 kcal/mol):

O=C[C@@H]1N[C@H](SCc2ccc(CO)nc2)[C@@H]2CNCC[C@@H]21

| conformer | shape | relative energy (kcal/mol) |
| --- | --- | --- |
| 1 | O1-C2-C3-N4 4°; N4-C5-S6-C7 70°; C5-S6-C7-C8 -173°; S6-C7-C8-C9 79°; C10-C11-C12-O13 179°; C5 on C16 equatorial; C3 on C21 axial; hydrogen bond N4-H···O1 2.18 Å; hydrogen bond O13-H···N14 1.98 Å | 0.00 |
| 2 | O1-C2-C3-N4 8°; N4-C5-S6-C7 73°; C5-S6-C7-C8 -76°; S6-C7-C8-C9 108°; C10-C11-C12-O13 173°; C5 on C16 axial; C3 on C21 equatorial; hydrogen bond O13-H···N14 1.98 Å | 0.33 |
| 3 | O1-C2-C3-N4 3°; N4-C5-S6-C7 73°; C5-S6-C7-C8 -84°; S6-C7-C8-C9 97°; C10-C11-C12-O13 -177°; C5 on C16 equatorial; C3 on C21 axial; hydrogen bond N4-H···O1 2.19 Å; hydrogen bond O13-H···N14 1.98 Å | 0.34 |
| 4 | O1-C2-C3-N4 -159°; N4-C5-S6-C7 89°; C5-S6-C7-C8 -59°; S6-C7-C8-C9 -64°; C10-C11-C12-O13 -180°; C5 on C16 equatorial; C3 on C21 axial; hydrogen bond O13-H···N14 1.99 Å | 0.61 |
| 5 | O1-C2-C3-N4 177°; N4-C5-S6-C7 75°; C5-S6-C7-C8 -71°; S6-C7-C8-C9 -62°; C10-C11-C12-O13 -180°; C5 on C16 axial; C3 on C21 equatorial; hydrogen bond O13-H···N14 1.97 Å | 2.04 |

CCOC(=O)c1cc(C(=O)/C=N/O)c(Cl)nn1

| conformer | shape | relative energy (kcal/mol) |
| --- | --- | --- |
| 1 | C1-C2-O3-C4 180°; C2-O3-C4-O5 0°; O3-C4-C6-C7 -179°; C7-C8-C9-O10 62°; C8-C9-C11-N12 8° | 0.00 |
| 2 | C1-C2-O3-C4 -83°; C2-O3-C4-O5 -1°; O3-C4-C6-C7 -179°; C7-C8-C9-O10 61°; C8-C9-C11-N12 8° | 0.19 |
| 3 | C1-C2-O3-C4 -82°; C2-O3-C4-O5 -1°; O3-C4-C6-C7 -179°; C7-C8-C9-O10 -62°; C8-C9-C11-N12 -8° | 0.21 |
| 4 | C1-C2-O3-C4 -180°; C2-O3-C4-O5 0°; O3-C4-C6-C7 180°; C7-C8-C9-O10 -119°; C8-C9-C11-N12 5° | 0.69 |
| 5 | C1-C2-O3-C4 -83°; C2-O3-C4-O5 -2°; O3-C4-C6-C7 177°; C7-C8-C9-O10 116°; C8-C9-C11-N12 -4° | 0.89 |

C=C(/C=C/C#CC)Oc1ccccc1

| conformer | shape | relative energy (kcal/mol) |
| --- | --- | --- |
| 1 | C1-C2-C3-C4 180°; C1-C2-O8-C9 -3°; C2-O8-C9-C10 96° | 0.00 |
| 2 | C1-C2-C3-C4 179°; C1-C2-O8-C9 -5°; C2-O8-C9-C10 99° | 0.01 |
| 3 | C1-C2-C3-C4 175°; C1-C2-O8-C9 107°; C2-O8-C9-C10 -10° | 0.95 |
| 4 | C1-C2-C3-C4 29°; C1-C2-O8-C9 -132°; C2-O8-C9-C10 30° | 3.12 |
| 5 | C1-C2-C3-C4 29°; C1-C2-O8-C9 -133°; C2-O8-C9-C10 29° | 3.12 |

C=C(/C=C\C#CC)Oc1ccccc1

| conformer | shape | relative energy (kcal/mol) |
| --- | --- | --- |
| 1 | C1-C2-C3-C4 179°; C1-C2-O8-C9 -1°; C2-O8-C9-C10 93° | 0.00 |
| 2 | C1-C2-C3-C4 32°; C1-C2-O8-C9 -125°; C2-O8-C9-C10 -159° | 0.16 |
| 3 | C1-C2-C3-C4 27°; C1-C2-O8-C9 -126°; C2-O8-C9-C10 25° | 0.16 |
| 4 | C1-C2-C3-C4 32°; C1-C2-O8-C9 -124°; C2-O8-C9-C10 22° | 0.21 |
| 5 | C1-C2-C3-C4 32°; C1-C2-O8-C9 -123°; C2-O8-C9-C10 22° | 0.23 |

CC(C)(C)c1cc(O)cc(C=O)c1

| conformer | shape | relative energy (kcal/mol) |
| --- | --- | --- |
| 1 | C1-C2-C5-C6 0°; C6-C7-O8-H24 180°; C9-C10-C11-O12 0° | 0.00 |
| 2 | C1-C2-C5-C6 180°; C6-C7-O8-H24 -180°; C9-C10-C11-O12 0° | 0.09 |
| 3 | C1-C2-C5-C6 180°; C6-C7-O8-H24 0°; C9-C10-C11-O12 -180° | 0.68 |
| 4 | C1-C2-C5-C6 120°; C6-C7-O8-H24 0°; C9-C10-C11-O12 180° | 0.75 |

CC(C)(C)[C@H]1CC[C@@H](NO)CC1

| conformer | shape | relative energy (kcal/mol) |
| --- | --- | --- |
| 1 | C1-C2-C5-C6 177°; C7-C8-N9-O10 -74°; C8-N9-O10-H29 125°; C2 on C5 equatorial; N9 on C8 axial | 0.00 |
| 2 | C1-C2-C5-C6 58°; C7-C8-N9-O10 177°; C8-N9-O10-H29 125°; C2 on C5 equatorial; N9 on C8 axial | 0.71 |
| 3 | C1-C2-C5-C6 176°; C7-C8-N9-O10 56°; C8-N9-O10-H29 128°; C2 on C5 equatorial; N9 on C8 axial | 3.30 |
| 4 | C1-C2-C5-C6 -176°; C7-C8-N9-O10 -68°; C8-N9-O10-H29 123° | 4.44 |